Vibrations (calculated, gas phase, harmonic):

C/C=C/C(=O)CC#N, C6H7NO

Frequencies (harmonic, cm-1): 60, 108, 118, 187, 198, 211, 346, 357, 439, 514, 527, 644, 791, 861, 949, 961, 968, 1001, 1071, 1131, 1198, 1283, 1307, 1314, 1343, 1418, 1464, 1488, 1494, 1698, 1744, 2299, 3040, 3070, 3105, 3136, 3140, 3166, 3181
Zero-point energy: 3.182 eV
Entropy at 298.15 K (vibrations below 60 cm^-1 counted as 60): 385.0 J/(mol K)
Rotational constants (GHz): 2.371, 1.621, 1.042

C/C=C\C(=O)CC#N, C6H7NO

Frequencies (harmonic, cm-1): 29, 43, 63, 133, 231, 307, 330, 355, 437, 491, 603, 682, 751, 846, 936, 951, 972, 1001, 1074, 1124, 1155, 1231, 1283, 1299, 1407, 1454, 1460, 1486, 1496, 1677, 1753, 2299, 3040, 3060, 3100, 3138, 3146, 3180, 3185
Zero-point energy: 3.174 eV
Entropy at 298.15 K (vibrations below 60 cm^-1 counted as 60): 393.0 J/(mol K)
Rotational constants (GHz): 4.036, 1.203, 0.987

FC(F)(F)CC(=S)c1ccc(Cl)cc1, C9H6ClF3S

Frequencies (harmonic, cm-1): 12, 41, 55, 78, 130, 170, 247, 257, 283, 315, 374, 411, 437, 457, 475, 534, 542, 561, 631, 643, 699, 732, 778, 831, 848, 863, 902, 970, 998, 1005, 1031, 1117, 1128, 1134, 1176, 1204, 1214, 1277, 1288, 1313, 1330, 1346, 1374, 1434, 1484, 1528, 1608, 1633, 3092, 3153, 3203, 3212, 3217, 3228
Zero-point energy: 3.596 eV
Entropy at 298.15 K (vibrations below 60 cm^-1 counted as 60): 474.0 J/(mol K)
Rotational constants (GHz): 1.004, 0.274, 0.231

COC(=O)CC#COC(F)(F)F, C6H5F3O3

Frequencies (harmonic, cm-1): 7, 23, 38, 78, 90, 148, 169, 242, 251, 309, 356, 385, 399, 456, 490, 580, 584, 622, 699, 712, 835, 906, 926, 957, 1041, 1187, 1208, 1220, 1228, 1240, 1259, 1292, 1324, 1396, 1456, 1480, 1497, 1509, 1818, 2390, 3064, 3068, 3104, 3151, 3184
Zero-point energy: 2.999 eV
Entropy at 298.15 K (vibrations below 60 cm^-1 counted as 60): 466.5 J/(mol K)
Rotational constants (GHz): 2.950, 0.309, 0.299